## Electron affinities of radicals, calculated (gas phase, 298.15 K, ±2 kJ/mol)

radical: anion, electron affinity (kJ/mol)
- CC(=O)C[C](N)C(=O)O: CC(=O)C[C-](N)C(=O)O, 125
- [O]OCc1cccs1: [O-]OCc1cccs1, 149
- [CH2]C(=O)NCP(C)C: [CH2-]C(=O)NCP(C)C, 158
- [O]OCC(=O)CC1CC1: O=C(CO[O-])CC1CC1, 187
- [N-]=[N+]=CCCC[O]: [N-]=[N+]=CCCC[O-], 206
- [S]CC=Cc1ccco1: [S-]CC=Cc1ccco1, 220
- O=C([CH]C1CC1)COO: O=C([CH-]C1CC1)COO, 222
- [CH2]C(=O)CC(N)C(=O)O: [CH2-]C(=O)CC(N)C(=O)O, 235
- CC(=O)[N]CP(C)C: CC(=O)[N-]CP(C)C, 261
- [C]#CC(=O)C=CC=C: [C-]#CC(=O)C=CC=C, 362
- CC(=O)CC(N)C([O])=O: CC(=O)CC(N)C(=O)[O-], 368